Enthalpies of homolysis (calculated, gas phase, 298.15 K, ±0.02 eV):

C[Si](C)(C)C1CN1C#N

bond: radicals formed, enthalpy of homolysis (eV)
C-Si: [CH3] + C[Si](C)C1CN1C#N, 4.018
C-Si: C[Si](C)C + N#CN1[CH]C1, 4.278
C-N: C[Si](C)(C)C1C[N]1 + [C]#N, 4.543
C-H: [CH2][Si](C)(C)C1CN1C#N + [H], 4.394
C-H: C[Si](C)(C)[C]1CN1C#N + [H], 4.312
C-H: C[Si](C)(C)C1[CH]N1C#N + [H], 4.600

C=CC(N)NC=CCC#N

C-C: [CH]=C + N#CCC=CN[CH]N, 4.012
C-N: C=C[CH]NC=CCC#N + [NH2], 2.928
C-N: C=C[CH]N + N#CCC=C[NH], 2.270
C-N: C=CC([NH])N + [CH]=CCC#N, 4.413
C-C: [CH]=CNC(N)C=C + [CH2]C#N, 4.171
C-C: [CH2]C=CNC(N)C=C + [C]#N, 4.488
C-H: [CH]=CC(N)NC=CCC#N + [H], 4.838
C-H: C=[C]C(N)NC=CCC#N + [H], 4.781
C-H: C=C[C](N)NC=CCC#N + [H], 3.289
N-H: C=CC([NH])NC=CCC#N + [H], 4.409
N-H: C=CC(N)[N]C=CCC#N + [H], 3.709
C-H: C=CC(N)N[C]=CCC#N + [H], 4.610
C-H: C=CC(N)NC=[C]CC#N + [H], 4.826
C-H: C=CC(N)NC=C[CH]C#N + [H], 3.271

CC#CC=C(C(N)=O)C1CC1

C-C: [CH3] + [C]#CC=C(C(N)=O)C1CC1, 5.254
C-C: [C]#CC + [CH]=C(C(N)=O)C1CC1, 6.021
C-C: CC#CC=[C]C1CC1 + N[C]=O, 4.224
C-N: CC#CC=C([C]=O)C1CC1 + [NH2], 4.244
C-C: CC#CC=[C]C(N)=O + [CH]1CC1, 4.846
C-H: [CH2]C#CC=C(C(N)=O)C1CC1 + [H], 3.765
C-H: CC#C[C]=C(C(N)=O)C1CC1 + [H], 4.314
N-H: CC#CC=C(C([NH])=O)C1CC1 + [H], 4.867
C-H: CC#CC=C([C]1CC1)C(N)=O + [H], 3.935
C-H: CC#CC=C(C(N)=O)C1[CH]C1 + [H], 4.714

CC(O)c1ccc(C(F)(F)F)cc1

C-C: [CH3] + O[CH]c1ccc(C(F)(F)F)cc1, 3.249
C-O: C[CH]c1ccc(C(F)(F)F)cc1 + [OH], 3.610
C-C: C[CH]O + FC(F)(F)c1cc[c]cc1, 4.322
C-C: CC(O)c1cc[c]cc1 + F[C](F)F, 4.806
C-F: CC(O)c1ccc([C](F)F)cc1 + [F], 5.179
C-H: [CH2]C(O)c1ccc(C(F)(F)F)cc1 + [H], 4.472
C-H: C[C](O)c1ccc(C(F)(F)F)cc1 + [H], 3.587
O-H: CC([O])c1ccc(C(F)(F)F)cc1 + [H], 4.626
C-H: CC(O)c1[c]cc(C(F)(F)F)cc1 + [H], 4.909
C-H: CC(O)c1c[c]c(C(F)(F)F)cc1 + [H], 4.945

CC(=O)OC1CCN(C(F)(F)F)C1

C-C: [CH3] + O=[C]OC1CCN(C(F)(F)F)C1, 4.124
C-O: C[C]=O + [O]C1CCN(C(F)(F)F)C1, 4.376
C-O: CC([O])=O + FC(F)(F)N1C[CH]CC1, 3.843
C-N: CC(=O)OC1CC[N]C1 + F[C](F)F, 4.109
C-F: CC(=O)OC1CCN([C](F)F)C1 + [F], 5.422
C-H: [CH2]C(=O)OC1CCN(C(F)(F)F)C1 + [H], 4.277
C-H: CC(=O)O[C]1CCN(C(F)(F)F)C1 + [H], 4.306
C-H: CC(=O)OC1[CH]CN(C(F)(F)F)C1 + [H], 4.310
C-H: CC(=O)OC1C[CH]N(C(F)(F)F)C1 + [H], 4.108
C-H: CC(=O)OC1[CH]N(C(F)(F)F)CC1 + [H], 4.022

C=CCCN(C)C(=O)CP(C)C

C-C: [CH]=C + [CH2]CN(C)C(=O)CP(C)C, 4.417
C-C: [CH2]C=C + [CH2]N(C)C(=O)CP(C)C, 2.969
C-N: [CH2]CC=C + C[N]C(=O)CP(C)C, 3.914
C-N: C=CCC[N]C(=O)CP(C)C + [CH3], 3.837
C-N: C=CCC[N]C + CP(C)C[C]=O, 3.944
C-C: C=CCCN(C)[C]=O + [CH2]P(C)C, 3.568
C-P: [CH2]C(=O)N(C)CCC=C + C[P]C, 3.100
C-P: C=CCCN(C)C(=O)C[P]C + [CH3], 3.210
C-H: [CH]=CCCN(C)C(=O)CP(C)C + [H], 4.813
C-H: C=[C]CCN(C)C(=O)CP(C)C + [H], 4.667
C-H: C=C[CH]CN(C)C(=O)CP(C)C + [H], 3.762
C-H: C=CC[CH]N(C)C(=O)CP(C)C + [H], 4.104
C-H: [CH2]N(CCC=C)C(=O)CP(C)C + [H], 4.017
C-H: C=CCCN(C)C(=O)[CH]P(C)C + [H], 3.988
C-H: [CH2]P(C)CC(=O)N(C)CCC=C + [H], 4.241

CN(C)c1cc(Br)on1

C-N: [CH3] + C[N]c1cc(Br)on1, 3.290
C-N: C[N]C + Brc1c[c]no1, 4.469
C-Br: CN(C)c1c[c]on1 + [Br], 3.649
C-H: [CH2]N(C)c1cc(Br)on1 + [H], 4.000
C-H: CN(C)c1[c]c(Br)on1 + [H], 5.257